## Reaction energies, computed (isolated molecules, 298.15 K, ±0.02 eV)

reaction: type | ΔH (eV)
C=CCC(O)C=CC=O + hydrogen, [H][H] = C=CCC(O)CCC=O: hydrogenation of the C=C bond | -1.141